Calculated proton affinities (isolated molecules, 298.15 K, from a machine-learned potential, ±0.02 eV)

CC1(N)NC1Cl

{"ion_formed": "CC1([NH3+])NC1Cl", "atom": "N", "proton_affinity_ev": 9.294}

CSc1ncccc1F

{"ion_formed": "CSc1[nH+]cccc1F", "atom": "N", "proton_affinity_ev": 9.469}
{"ion_formed": "C[SH+]c1ncccc1F", "atom": "S", "proton_affinity_ev": 8.466}

COC1(C(=O)O)CCOC(Br)C1

{"ion_formed": "COC1(C(=O)[OH2+])CCOC(Br)C1", "atom": "O", "proton_affinity_ev": 7.634}

O=CC1CCCN1

{"ion_formed": "O=CC1CCC[NH2+]1", "atom": "N", "proton_affinity_ev": 9.783}

C#CC1CC(C(C)(C)C)CO1

{"ion_formed": "C#CC1CC(C(C)(C)C)C[OH+]1", "atom": "O", "proton_affinity_ev": 8.700}

CSC=CC(=O)OC[Si](C)(C)C

{"ion_formed": "CSC=CC(=[OH+])OC[Si](C)(C)C", "atom": "O", "proton_affinity_ev": 9.239}
{"ion_formed": "CSC=CC(=O)[OH+]C[Si](C)(C)C", "atom": "O", "proton_affinity_ev": 8.418}
{"ion_formed": "C[SH+]C=CC(=O)OC[Si](C)(C)C", "atom": "S", "proton_affinity_ev": 8.408}

CC(=O)CC(CO)CO

{"ion_formed": "CC(=[OH+])CC(CO)CO", "atom": "O", "proton_affinity_ev": 9.301}

NC1CC(=O)N(c2ccccc2)C1

{"ion_formed": "NC1CC(=[OH+])N(c2ccccc2)C1", "atom": "O", "proton_affinity_ev": 9.498}
{"ion_formed": "[NH3+]C1CC(=O)N(c2ccccc2)C1", "atom": "N", "proton_affinity_ev": 9.259}

O=C1OC(c2ccccc2)CC1c1ccccc1

{"ion_formed": "[OH+]=C1OC(c2ccccc2)CC1c1ccccc1", "atom": "O", "proton_affinity_ev": 9.062}
{"ion_formed": "O=C1[OH+]C(c2ccccc2)CC1c1ccccc1", "atom": "O", "proton_affinity_ev": 8.254}